Bond dissociation enthalpies, calculated (gas phase, 298.15 K, some bonds left out, ±0.5 kcal/mol)

O=C(O)COC(=O)OCCl:

bond  radicals formed                            bond dissociation enthalpy (kcal/mol)
O-H   [O]C(=O)COC(=O)OCCl + hydrogen atom, [H]   111.0
C-O   O=[C]COC(=O)OCCl + hydroxyl radical, [OH]  108.5
C-O   [O]CC(=O)O + O=[C]OCCl                     102.6
C-O   O=[C]OCC(=O)O + [O]CCl                     99.0
C-H   O=C(O)COC(=O)O[CH]Cl + hydrogen atom, [H]  98.4
C-H   O=C(O)[CH]OC(=O)OCCl + hydrogen atom, [H]  93.4
C-C   O=[C]O + [CH2]OC(=O)OCCl                   89.2
C-O   [O]C(=O)OCC(=O)O + [CH2]Cl                 86.7
C-O   [CH2]C(=O)O + [O]C(=O)OCCl                 83.3
C-Cl  [CH2]OC(=O)OCC(=O)O + chlorine atom, [Cl]  81.9

O=C(O)COC(=O)OCc1ccc([N+](=O)[O-])cc1:

bond  radicals formed                                                bond dissociation enthalpy (kcal/mol)
C-H   O=C(O)COC(=O)OCc1c[c]c([N+](=O)[O-])cc1 + hydrogen atom, [H]   115.6
C-H   O=C(O)COC(=O)OCc1[c]cc([N+](=O)[O-])cc1 + hydrogen atom, [H]   113.6
O-H   [O]C(=O)COC(=O)OCc1ccc([N+](=O)[O-])cc1 + hydrogen atom, [H]   111.8
C-O   O=[C]COC(=O)OCc1ccc([N+](=O)[O-])cc1 + hydroxyl radical, [OH]  109.4
C-O   O=[C]OCC(=O)O + [O]Cc1ccc([N+](=O)[O-])cc1                     103.6
C-O   [O]CC(=O)O + O=[C]OCc1ccc([N+](=O)[O-])cc1                     103.5
C-C   [CH2]OC(=O)OCC(=O)O + O=[N+]([O-])c1cc[c]cc1                   103.0
C-H   O=C(O)[CH]OC(=O)OCc1ccc([N+](=O)[O-])cc1 + hydrogen atom, [H]  93.8
C-C   O=[C]O + [CH2]OC(=O)OCc1ccc([N+](=O)[O-])cc1                   90.2
C-H   O=C(O)COC(=O)O[CH]c1ccc([N+](=O)[O-])cc1 + hydrogen atom, [H]  88.8
C-O   [CH2]C(=O)O + [O]C(=O)OCc1ccc([N+](=O)[O-])cc1                 83.8
C-O   [O]C(=O)OCC(=O)O + [CH2]c1ccc([N+](=O)[O-])cc1                 77.1

O=C(OCBr)OCOc1ccccc1:

bond  radicals formed                                 bond dissociation enthalpy (kcal/mol)
C-H   O=C(OCBr)OCOc1cc[c]cc1 + hydrogen atom, [H]     113.7
C-H   O=C(OCBr)OCOc1[c]cccc1 + hydrogen atom, [H]     113.2
C-H   O=C(OCBr)OCOc1c[c]ccc1 + hydrogen atom, [H]     112.7
C-O   O=[C]OCBr + [O]COc1ccccc1                       100.6
C-H   O=C(O[CH]Br)OCOc1ccccc1 + hydrogen atom, [H]    100.2
C-H   O=C(O[CH]Oc1ccccc1)OCBr + hydrogen atom, [H]    100.2
C-O   [O]COC(=O)OCBr + phenyl radical, [c]1ccccc1     99.8
C-O   O=[C]OCOc1ccccc1 + [O]CBr                       98.3
C-O   [O]C(=O)OCBr + [CH2]Oc1ccccc1                   92.1
C-O   [O]C(=O)OCOc1ccccc1 + [CH2]Br                   87.3
C-O   [CH2]OC(=O)OCBr + phenoxy radical, [O]c1ccccc1  70.1
C-Br  [CH2]OC(=O)OCOc1ccccc1 + bromine atom, [Br]     68.4

O=C(OCBr)OCc1ccco1:

bond  radicals formed                             bond dissociation enthalpy (kcal/mol)
C-H   O=C(OCBr)OCc1[c]cco1 + hydrogen atom, [H]   120.8
C-H   O=C(OCBr)OCc1c[c]co1 + hydrogen atom, [H]   120.1
C-H   O=C(OCBr)OCc1cc[c]o1 + hydrogen atom, [H]   119.9
C-C   [CH2]OC(=O)OCBr + [c]1ccco1                 111.4
C-O   O=[C]OCBr + [O]Cc1ccco1                     104.1
C-H   O=C(O[CH]Br)OCc1ccco1 + hydrogen atom, [H]  100.1
C-O   O=[C]OCc1ccco1 + [O]CBr                     98.3
C-O   [O]C(=O)OCc1ccco1 + [CH2]Br                 87.2
C-H   O=C(O[CH]c1ccco1)OCBr + hydrogen atom, [H]  87.0
C-O   [O]C(=O)OCBr + [CH2]c1ccco1                 74.9
C-Br  [CH2]OC(=O)OCc1ccco1 + bromine atom, [Br]   68.4

O=C(OCCCO)OC[N+](=O)[O-]:

bond  radicals formed                                       bond dissociation enthalpy (kcal/mol)
C-O   O=[C]OC[N+](=O)[O-] + [O]CCCO                         105.9
O-H   [O]CCCOC(=O)OC[N+](=O)[O-] + hydrogen atom, [H]       104.8
C-H   O=C(OC[CH]CO)OC[N+](=O)[O-] + hydrogen atom, [H]      101.4
C-H   O=C(O[CH][N+](=O)[O-])OCCCO + hydrogen atom, [H]      100.1
C-O   O=[C]OCCCO + [O]C[N+](=O)[O-]                         99.9
C-H   O=C(O[CH]CCO)OC[N+](=O)[O-] + hydrogen atom, [H]      99.6
C-O   [CH2]CCOC(=O)OC[N+](=O)[O-] + hydroxyl radical, [OH]  94.9
C-H   O=C(OCC[CH]O)OC[N+](=O)[O-] + hydrogen atom, [H]      94.8
C-O   [O]C(=O)OC[N+](=O)[O-] + [CH2]CCO                     94.3
C-C   [CH2]OC(=O)OC[N+](=O)[O-] + [CH2]CO                   92.1
C-C   [CH2]COC(=O)OC[N+](=O)[O-] + [CH2]O                   88.3
C-O   [O]C(=O)OCCCO + [CH2][N+](=O)[O-]                     86.5
C-N   [CH2]OC(=O)OCCCO + O=[N+][O-]                         57.0

O=C(OCCCl)OCC(F)(F)F:

bond  radicals formed                               bond dissociation enthalpy (kcal/mol)
C-F   O=C(OCCCl)OC[C](F)F + fluorine atom, [F]      126.9
C-O   O=[C]OCC(F)(F)F + [O]CCCl                     102.8
C-O   O=[C]OCCCl + [O]CC(F)(F)F                     101.9
C-H   O=C(O[CH]C(F)(F)F)OCCCl + hydrogen atom, [H]  100.6
C-H   O=C(OC[CH]Cl)OCC(F)(F)F + hydrogen atom, [H]  97.6
C-H   O=C(O[CH]CCl)OCC(F)(F)F + hydrogen atom, [H]  97.5
C-C   [CH2]OC(=O)OCCCl + F[C](F)F                   96.2
C-O   [O]C(=O)OCC(F)(F)F + [CH2]CCl                 90.0
C-C   [CH2]OC(=O)OCC(F)(F)F + [CH2]Cl               88.3
C-O   [O]C(=O)OCCCl + [CH2]C(F)(F)F                 88.2
C-Cl  [CH2]COC(=O)OCC(F)(F)F + chlorine atom, [Cl]  84.3

O=C(OCCF)OCC(F)(F)F:

bond  radicals formed                              bond dissociation enthalpy (kcal/mol)
C-F   O=C(OCCF)OC[C](F)F + fluorine atom, [F]      126.8
C-F   [CH2]COC(=O)OCC(F)(F)F + fluorine atom, [F]  112.2
C-O   O=[C]OCC(F)(F)F + [O]CCF                     103.6
C-O   O=[C]OCCF + [O]CC(F)(F)F                     102.0
C-H   O=C(O[CH]C(F)(F)F)OCCF + hydrogen atom, [H]  100.5
C-H   O=C(OC[CH]F)OCC(F)(F)F + hydrogen atom, [H]  99.4
C-H   O=C(O[CH]CF)OCC(F)(F)F + hydrogen atom, [H]  98.7
C-C   [CH2]OC(=O)OCCF + F[C](F)F                   96.2
C-C   [CH2]OC(=O)OCC(F)(F)F + [CH2]F               91.4
C-O   [O]C(=O)OCC(F)(F)F + [CH2]CF                 90.9
C-O   [O]C(=O)OCCF + [CH2]C(F)(F)F                 88.2

O=C(OCF)OCC1CCC1:

bond  radicals formed                           bond dissociation enthalpy (kcal/mol)
C-F   [CH2]OC(=O)OCC1CCC1 + fluorine atom, [F]  115.6
C-O   O=[C]OCF + [O]CC1CCC1                     102.6
C-H   O=C(O[CH]F)OCC1CCC1 + hydrogen atom, [H]  102.3
C-H   O=C(OCF)OCC1[CH]CC1 + hydrogen atom, [H]  100.5
C-H   O=C(OCF)OCC1C[CH]C1 + hydrogen atom, [H]  100.0
C-H   O=C(OCF)OC[C]1CCC1 + hydrogen atom, [H]   98.7
C-H   O=C(O[CH]C1CCC1)OCF + hydrogen atom, [H]  97.4
C-O   O=[C]OCC1CCC1 + [O]CF                     97.0
C-O   [O]C(=O)OCC1CCC1 + [CH2]F                 94.3
C-C   [CH2]OC(=O)OCF + [CH]1CCC1                91.7
C-O   [O]C(=O)OCF + [CH2]C1CCC1                 90.9